## Proton affinities (computed, gas phase, 298.15 K, ±0.5 kcal/mol)

### C#CC1COC(C=C)C1

ion formed	atom	proton affinity (kcal/mol)
C#CC1C[OH+]C(C=C)C1	O	199.8

### NC(=O)C1COOO1

ion formed	atom	proton affinity (kcal/mol)
NC(=[OH+])C1COOO1	O	198.3

### CCCC(C)C(C)=O

ion formed	atom	proton affinity (kcal/mol)
CCCC(C)C(C)=[OH+]	O	201.3

### CC(=O)Nc1cnsc1

ion formed	atom	proton affinity (kcal/mol)
CC(=O)Nc1c[nH+]sc1	N	213.1
CC(=[OH+])Nc1cnsc1	O	205.6

### CCC(O)CC#N

ion formed	atom	proton affinity (kcal/mol)
CCC(O)CC#[NH+]	N	193.3
CCC([OH2+])CC#N	O	183.0